**Computed bond dissociation enthalpy by substituent (gas phase, 298.15 K, machine-learned potential, ±0.02 eV)**

substituent      molecule            product                      bond dissociation enthalpy (eV)
tert-butyl       CC(C)(C)COCC#N      CC(C)(C)CO[CH]C#N + [H]      3.752
H                COCC#N              CO[CH]C#N + [H]              3.754
cyclopropyl      N#CCOCC1CC1         N#C[CH]OCC1CC1 + [H]         3.765
methyl           CCOCC#N             CCO[CH]C#N + [H]             3.766
2-furyl          N#CCOCc1ccco1       N#C[CH]OCc1ccco1 + [H]       3.787
amino            N#CCOCN             N#C[CH]OCN + [H]             3.797
phenyl           N#CCOCc1ccccc1      N#C[CH]OCc1ccccc1 + [H]      3.798
hydroxy          N#CCOCO             N#C[CH]OCO + [H]             3.801
dimethylamino    CN(C)COCC#N         CN(C)CO[CH]C#N + [H]         3.803
ethyl            CCCOCC#N            CCCO[CH]C#N + [H]            3.806
isopropyl        CC(C)COCC#N         CC(C)CO[CH]C#N + [H]         3.813
benzyl           N#CCOCCc1ccccc1     N#C[CH]OCCc1ccccc1 + [H]     3.815
aminomethyl      N#CCOCCN            N#C[CH]OCCN + [H]            3.815
formyl           N#CCOCC=O           N#C[CH]OCC=O + [H]           3.822
methoxycarbonyl  COC(=O)COCC#N       COC(=O)CO[CH]C#N + [H]       3.825
oxiranyl         N#CCOCC1CO1         N#C[CH]OCC1CO1 + [H]         3.825
hydroxymethyl    N#CCOCCO            N#C[CH]OCCO + [H]            3.832
carboxy          N#CCOCC(=O)O        N#C[CH]OCC(=O)O + [H]        3.835
carbamoyl        N#CCOCC(N)=O        N#C[CH]OCC(N)=O + [H]        3.836
methoxy          COCOCC#N            COCO[CH]C#N + [H]            3.838
trifluoromethyl  N#CCOCC(F)(F)F      N#C[CH]OCC(F)(F)F + [H]      3.843
mercapto         N#CCOCS             N#C[CH]OCS + [H]             3.843
ethynyl          C#CCOCC#N           C#CCO[CH]C#N + [H]           3.843
vinyl            C=CCOCC#N           C=CCO[CH]C#N + [H]           3.844
methylthio       CSCOCC#N            CSCO[CH]C#N + [H]            3.853
acetyl           CC(=O)COCC#N        CC(=O)CO[CH]C#N + [H]        3.870
cyano            N#CCOCC#N           N#C[CH]OCC#N + [H]           3.895
fluoro           N#CCOCF             N#C[CH]OCF + [H]             3.904
nitro            N#CCOC[N+](=O)[O-]  N#C[CH]OC[N+](=O)[O-] + [H]  3.916
chloro           N#CCOCCl            N#C[CH]OCCl + [H]            3.926
bromo            N#CCOCBr            N#C[CH]OCBr + [H]            3.931
methylsulfonyl   CS(=O)(=O)COCC#N    CS(=O)(=O)CO[CH]C#N + [H]    3.931
acetoxy          CC(=O)OCOCC#N       CC(=O)OCO[CH]C#N + [H]       3.968
acetamido        CC(=O)NCOCC#N       CC(=O)NCO[CH]C#N + [H]       3.973

substituent       molecule                      product                               bond dissociation enthalpy (eV)
dihydroxyboryl    OB(O)CCC(Br)C(F)(F)F          [CH2]CB(O)O + FC(F)(F)[CH]Br          3.915
H                 CCC(Br)C(F)(F)F               [CH2]C + FC(F)(F)[CH]Br               3.938
2-oxopropyl       CC(=O)CCCC(Br)C(F)(F)F        [CH2]CCC(C)=O + FC(F)(F)[CH]Br        3.971
propargyl         C#CCCCC(Br)C(F)(F)F           C#CCC[CH2] + FC(F)(F)[CH]Br           3.973
trifluoromethoxy  FC(F)(F)OCCC(Br)C(F)(F)F      [CH2]COC(F)(F)F + FC(F)(F)[CH]Br      3.982
4-cyanophenyl     N#Cc1ccc(CCC(Br)C(F)(F)F)cc1  [CH2]Cc1ccc(C#N)cc1 + FC(F)(F)[CH]Br  3.988
methoxycarbonyl   COC(=O)CCC(Br)C(F)(F)F        [CH2]CC(=O)OC + FC(F)(F)[CH]Br        3.991
4-chlorophenyl    FC(F)(F)C(Br)CCc1ccc(Cl)cc1   FC(F)(F)[CH]Br + [CH2]Cc1ccc(Cl)cc1   4.011
carbamoyl         NC(=O)CCC(Br)C(F)(F)F         [CH2]CC(N)=O + FC(F)(F)[CH]Br         4.012

substituent      molecule                            product                                     bond dissociation enthalpy (eV)
aminomethyl      NCc1ccc2ccc(C(N)=O)nc2c1            NCc1ccc2c[c]c(C(N)=O)nc2c1 + [H]            5.016
tert-butyl       CC(C)(C)c1ccc2ccc(C(N)=O)nc2c1      CC(C)(C)c1ccc2c[c]c(C(N)=O)nc2c1 + [H]      5.017
isopropyl        CC(C)c1ccc2ccc(C(N)=O)nc2c1         CC(C)c1ccc2c[c]c(C(N)=O)nc2c1 + [H]         5.017
ethyl            CCc1ccc2ccc(C(N)=O)nc2c1            CCc1ccc2c[c]c(C(N)=O)nc2c1 + [H]            5.017
H                NC(=O)c1ccc2ccccc2n1                NC(=O)c1[c]cc2ccccc2n1 + [H]                5.018
cyclopropyl      NC(=O)c1ccc2ccc(C3CC3)cc2n1         NC(=O)c1[c]cc2ccc(C3CC3)cc2n1 + [H]         5.018
methyl           Cc1ccc2ccc(C(N)=O)nc2c1             Cc1ccc2c[c]c(C(N)=O)nc2c1 + [H]             5.018
vinyl            C=Cc1ccc2ccc(C(N)=O)nc2c1           C=Cc1ccc2c[c]c(C(N)=O)nc2c1 + [H]           5.019
methoxycarbonyl  COC(=O)c1ccc2ccc(C(N)=O)nc2c1       COC(=O)c1ccc2c[c]c(C(N)=O)nc2c1 + [H]       5.019
dimethylamino    CN(C)c1ccc2ccc(C(N)=O)nc2c1         CN(C)c1ccc2c[c]c(C(N)=O)nc2c1 + [H]         5.020
hydroxymethyl    NC(=O)c1ccc2ccc(CO)cc2n1            NC(=O)c1[c]cc2ccc(CO)cc2n1 + [H]            5.020
acetyl           CC(=O)c1ccc2ccc(C(N)=O)nc2c1        CC(=O)c1ccc2c[c]c(C(N)=O)nc2c1 + [H]        5.022
acetamido        CC(=O)Nc1ccc2ccc(C(N)=O)nc2c1       CC(=O)Nc1ccc2c[c]c(C(N)=O)nc2c1 + [H]       5.022
ethynyl          C#Cc1ccc2ccc(C(N)=O)nc2c1           C#Cc1ccc2c[c]c(C(N)=O)nc2c1 + [H]           5.022
carboxy          NC(=O)c1ccc2ccc(C(=O)O)cc2n1        NC(=O)c1[c]cc2ccc(C(=O)O)cc2n1 + [H]        5.023
carbamoyl        NC(=O)c1ccc2ccc(C(N)=O)nc2c1        NC(=O)c1ccc2c[c]c(C(N)=O)nc2c1 + [H]        5.023
methylthio       CSc1ccc2ccc(C(N)=O)nc2c1            CSc1ccc2c[c]c(C(N)=O)nc2c1 + [H]            5.024
formyl           NC(=O)c1ccc2ccc(C=O)cc2n1           NC(=O)c1[c]cc2ccc(C=O)cc2n1 + [H]           5.024
amino            NC(=O)c1ccc2ccc(N)cc2n1             NC(=O)c1[c]cc2ccc(N)cc2n1 + [H]             5.025
methoxy          COc1ccc2ccc(C(N)=O)nc2c1            COc1ccc2c[c]c(C(N)=O)nc2c1 + [H]            5.026
acetoxy          CC(=O)Oc1ccc2ccc(C(N)=O)nc2c1       CC(=O)Oc1ccc2c[c]c(C(N)=O)nc2c1 + [H]       5.026
mercapto         NC(=O)c1ccc2ccc(S)cc2n1             NC(=O)c1[c]cc2ccc(S)cc2n1 + [H]             5.027
methylsulfonyl   CS(=O)(=O)c1ccc2ccc(C(N)=O)nc2c1    CS(=O)(=O)c1ccc2c[c]c(C(N)=O)nc2c1 + [H]    5.027
trifluoromethyl  NC(=O)c1ccc2ccc(C(F)(F)F)cc2n1      NC(=O)c1[c]cc2ccc(C(F)(F)F)cc2n1 + [H]      5.027
bromo            NC(=O)c1ccc2ccc(Br)cc2n1            NC(=O)c1[c]cc2ccc(Br)cc2n1 + [H]            5.028
chloro           NC(=O)c1ccc2ccc(Cl)cc2n1            NC(=O)c1[c]cc2ccc(Cl)cc2n1 + [H]            5.028
hydroxy          NC(=O)c1ccc2ccc(O)cc2n1             NC(=O)c1[c]cc2ccc(O)cc2n1 + [H]             5.028
fluoro           NC(=O)c1ccc2ccc(F)cc2n1             NC(=O)c1[c]cc2ccc(F)cc2n1 + [H]             5.029
cyano            N#Cc1ccc2ccc(C(N)=O)nc2c1           N#Cc1ccc2c[c]c(C(N)=O)nc2c1 + [H]           5.031
nitro            NC(=O)c1ccc2ccc([N+](=O)[O-])cc2n1  NC(=O)c1[c]cc2ccc([N+](=O)[O-])cc2n1 + [H]  5.032